## Bond lengths and angles of c1ccc(Cc2ccnnc2CCCc2ncno2)cc1, calculated (gas phase, atoms numbered as in the SMILES, hydrogens last)

bond	length (Å)
C1:C2	1.391
C2:C3	1.390
C3:C4	1.394
C4-C5	1.516
C5-C6	1.501
C6:C7	1.377
C7:C8	1.394
C8:N9	1.326
N9:N10	1.335
N10:C11	1.332
C11-C12	1.509
C12-C13	1.524
C13-C14	1.524
C14-C15	1.487
C15:N16	1.298
N16:C17	1.373
C17:N18	1.299
N18:O19	1.403
C4:C20	1.394
C20:C21	1.392
C21:C1	1.389
C11:C6	1.410
O19:C15	1.338

angle	value (degrees)
C2-C1-C21	119.6
C1-C2-C3	120.1
C2-C3-C4	120.8
C3-C4-C5	119.3
C3-C4-C20	118.7
C5-C4-C20	122.0
C4-C5-C6	114.1
C5-C6-C7	121.7
C5-C6-C11	122.1
C7-C6-C11	116.2
C6-C7-C8	118.3
C7-C8-N9	123.3
C8-N9-N10	118.8
N9-N10-C11	121.0